Reaction enthalpies from bond strengths, calculated (isolated molecules, 298.15 K, bond dissociation enthalpies in kcal/mol, ±0.5 kcal/mol)

CN(C)C(C)(C)Cc1ccccc1 + [H][H] → CC(Cc1ccccc1)N(C)C + C: ΔH -12.4 kcal/mol
  broken: C-C in CN(C)C(C)(C)Cc1ccccc1 80.1, H-H in [H][H] 104.1
  formed: C-H in CC(Cc1ccccc1)N(C)C 91.9, C-H in C 104.7

CN(C)CC(C)(C)Br + [H][H] → CN(C)C + CC(C)Br: ΔH -7.0 kcal/mol
  broken: C-C in CN(C)CC(C)(C)Br 78.5, H-H in [H][H] 104.1
  formed: C-H in CN(C)C 92.4, C-H in CC(C)Br 97.2

CN(C)CC(C)(C)C + O → CN(C)CC(C)(C)O + C: ΔH 2.9 kcal/mol
  broken: C-C in CN(C)CC(C)(C)C 85.1, O-H in O 118.6
  formed: C-O in CN(C)CC(C)(C)O 96.1, C-H in C 104.7

CN(C)CC(C)(C)C(=O)O + [H][H] → CNC + CC(C)(C)C(=O)O: ΔH -11.7 kcal/mol
  broken: N-C in CN(C)CC(C)(C)C(=O)O 80.4, H-H in [H][H] 104.1
  formed: N-H in CNC 93.8, C-H in CC(C)(C)C(=O)O 102.4